Calculated conformers (gas phase, atoms numbered as in the SMILES, hydrogens last, machine-learned potential, ±0.1 kcal/mol)

**OC[C@@H]1[C@@H](CO)[C@@H](C(F)(F)F)CC[C@H]1NO**

conformer: shape | relative energy (kcal/mol)
1: H17-O1-C2-C3 -82°; O1-C2-C3-C4 55°; C3-C4-C5-O6 -81°; C4-C5-O6-H24 177°; C4-C7-C8-F9 58°; C2 on C3 equatorial; C5 on C4 equatorial; C8 on C7 axial; N15 on C14 equatorial; hydrogen bond O1-H···O6 2.00 Å | 0.00
2: H17-O1-C2-C3 72°; O1-C2-C3-C4 57°; C3-C4-C5-O6 -86°; C4-C5-O6-H24 33°; C4-C7-C8-F9 -56°; C2 on C3 equatorial; C5 on C4 equatorial; C8 on C7 axial; N15 on C14 equatorial; hydrogen bond O6-H···O1 1.95 Å | 1.14
3: H17-O1-C2-C3 37°; O1-C2-C3-C4 -92°; C3-C4-C5-O6 45°; C4-C5-O6-H24 72°; C4-C7-C8-F9 55°; C2 on C3 equatorial; C5 on C4 equatorial; C8 on C7 axial; N15 on C14 equatorial; hydrogen bond O1-H···O6 1.90 Å | 1.21
4: H17-O1-C2-C3 82°; O1-C2-C3-C4 58°; C3-C4-C5-O6 179°; C4-C5-O6-H24 -86°; C4-C7-C8-F9 -65°; C2 on C3 equatorial; C5 on C4 equatorial; C8 on C7 axial; N15 on C14 equatorial | 1.47
5: H17-O1-C2-C3 81°; O1-C2-C3-C4 60°; C3-C4-C5-O6 180°; C4-C5-O6-H24 -179°; C4-C7-C8-F9 -180°; C2 on C3 equatorial; C5 on C4 equatorial; C8 on C7 axial; N15 on C14 equatorial | 1.99

**OC[C@@H]1[C@@H](CO)[C@H](C(F)(F)F)CC[C@@H]1NO**

1: H17-O1-C2-C3 -76°; O1-C2-C3-C4 54°; C3-C4-C5-O6 -76°; C4-C5-O6-H24 -168°; C4-C7-C8-F9 -43°; C2 on C3 equatorial; C5 on C4 equatorial; C8 on C7 equatorial; N15 on C14 axial; hydrogen bond O1-H···O6 1.88 Å; hydrogen bond O16-H···O1 1.83 Å | 0.00
2: H17-O1-C2-C3 177°; O1-C2-C3-C4 -84°; C3-C4-C5-O6 58°; C4-C5-O6-H24 -82°; C4-C7-C8-F9 -167°; C2 on C3 equatorial; C5 on C4 equatorial; C8 on C7 equatorial; N15 on C14 axial; hydrogen bond O6-H···O1 2.04 Å | 0.97
3: H17-O1-C2-C3 29°; O1-C2-C3-C4 54°; C3-C4-C5-O6 57°; C4-C5-O6-H24 173°; C4-C7-C8-F9 175°; hydrogen bond O16-H···O1 2.29 Å | 2.82
4: H17-O1-C2-C3 73°; O1-C2-C3-C4 172°; C3-C4-C5-O6 57°; C4-C5-O6-H24 160°; C4-C7-C8-F9 -47°; C2 on C3 equatorial; C5 on C4 equatorial; C8 on C7 equatorial; N15 on C14 axial | 3.86
5: H17-O1-C2-C3 -55°; O1-C2-C3-C4 -168°; C3-C4-C5-O6 -62°; C4-C5-O6-H24 -76°; C4-C7-C8-F9 174° | 4.17

**OC[C@@H]1[C@@H](CO)[C@H](NO)CC[C@H]1C(F)(F)F**

1: H17-O1-C2-C3 169°; O1-C2-C3-C4 58°; C3-C4-C5-O6 62°; C4-C5-O6-H24 74°; C4-C7-N8-O9 88°; C2 on C3 equatorial; C5 on C4 equatorial; N8 on C7 equatorial; C13 on C12 equatorial; hydrogen bond O6-H···O9 2.17 Å | 0.00
2: H17-O1-C2-C3 -172°; O1-C2-C3-C4 -77°; C3-C4-C5-O6 64°; C4-C5-O6-H24 -80°; C4-C7-N8-O9 -49°; C2 on C3 equatorial; C5 on C4 equatorial; N8 on C7 equatorial; C13 on C12 equatorial; hydrogen bond O6-H···O1 2.04 Å | 0.60
3: H17-O1-C2-C3 165°; O1-C2-C3-C4 59°; C3-C4-C5-O6 54°; C4-C5-O6-H24 167°; C4-C7-N8-O9 179°; C2 on C3 equatorial; C5 on C4 equatorial; N8 on C7 equatorial; C13 on C12 equatorial | 1.64
4: H17-O1-C2-C3 -84°; O1-C2-C3-C4 57°; C3-C4-C5-O6 -82°; C4-C5-O6-H24 -93°; C4-C7-N8-O9 178°; hydrogen bond O1-H···O6 2.02 Å | 2.76
5: H17-O1-C2-C3 -84°; O1-C2-C3-C4 61°; C3-C4-C5-O6 -79°; C4-C5-O6-H24 -93°; C4-C7-N8-O9 98°; C2 on C3 equatorial; C5 on C4 equatorial; N8 on C7 equatorial; C13 on C12 equatorial; hydrogen bond O1-H···O6 2.04 Å | 2.85

**C#CC/C(CBr)=N\C**

1: C2-C3-C4-C5 92°; C3-C4-C5-Br6 69° | 0.00
2: C2-C3-C4-C5 109°; C3-C4-C5-Br6 -60° | 1.11